Reaction enthalpies from bond strengths, calculated (isolated molecules, 298.15 K, bond dissociation enthalpies in kJ/mol, from a machine-learned potential, ±2 kJ/mol):

CC(C)(C)CNC(=O)CC(N)=O + hydrogen chloride (Cl) → CC(C)(C)CNC(=O)CCl + formamide (NC=O)
Broken: C-C in CC(C)(C)CNC(=O)CC(N)=O 362, Cl-H in hydrogen chloride (Cl) 431
Formed: C-Cl in CC(C)(C)CNC(=O)CCl 338, C-H in formamide (NC=O) 393
ΔH = 793 - 731 = 62 kJ/mol

CC(C)(C)CNC(=O)CC1CC1 + chlorine (ClCl) → CC(C)(C)CNC(=O)CC1(Cl)CC1 + hydrogen chloride (Cl)
Broken: C-H in CC(C)(C)CNC(=O)CC1CC1 443, Cl-Cl in chlorine (ClCl) 242
Formed: C-Cl in CC(C)(C)CNC(=O)CC1(Cl)CC1 381, H-Cl in hydrogen chloride (Cl) 431
ΔH = 685 - 812 = -127 kJ/mol

CC(C)(C)CNC(=O)CCO + water (O) → O=C(CCO)NO + neopentane (CC(C)(C)C)
Broken: N-C in CC(C)(C)CNC(=O)CCO 413, O-H in water (O) 496
Formed: N-O in O=C(CCO)NO 296, C-H in neopentane (CC(C)(C)C) 429
ΔH = 909 - 725 = 184 kJ/mol

CC(C)(C)CNC(=O)CCl + hydrogen peroxide (OO) → OCCl + CC(C)(C)CNC(=O)O
Broken: C-C in CC(C)(C)CNC(=O)CCl 360, O-O in hydrogen peroxide (OO) 210
Formed: C-O in OCCl 396, C-O in CC(C)(C)CNC(=O)O 457
ΔH = 570 - 853 = -283 kJ/mol